# Interaction energies of SC1CCCC1 and CSC (dimethyl sulfide), S···S (calculated, isolated molecules, molecules kept rigid in the shapes that they have in contact, zero with the same shapes far apart, ±0.4 kJ/mol)

| distance (Å) | energy (kJ/mol) |
| --- | --- |
| 3.98 | -11 |
| 4.18 | -16 |
| 4.38 | -17 |
| 4.58 | -17 |
| 4.78 | -15 |
| 5.08 | -12 |
| 5.38 | -9 |
| 5.88 | -6 |
| 6.38 | -4 |
| 7.38 | -2 |
| 8.38 | -1 |
| 10.38 | 0 |